# Computed reaction enthalpies from bond strengths (isolated molecules, 298.15 K, bond dissociation enthalpies in kJ/mol, machine-learned potential, ±1.9 kJ/mol)

C=CCC(=O)OCBr + [H][H] -> O=COCBr + C=CC; broken C-C in C=CCC(=O)OCBr 325.5, H-H in [H][H] 435.4; formed C-H in O=COCBr 409.7, C-H in C=CC 365.6; ΔH 760.9 - 775.3 = -14.4 kJ/mol